# Electron affinities of radicals, calculated (gas phase, 298.15 K, machine-learned potential, ±0.5 kcal/mol)

radical	anion	electron affinity (kcal/mol)
CCc1cccc([N]Cc2ccccc2)c1	CCc1cccc([N-]Cc2ccccc2)c1	42.5
CCc1cccc([N]CO)c1	CCc1cccc([N-]CO)c1	43.5
CCc1cccc([N]CSC)c1	CCc1cccc([N-]CSC)c1	45.5
CCc1cccc([N]CS)c1	CCc1cccc([N-]CS)c1	46.5
CN(C)C[N]c1cccc(Br)c1	CN(C)C[N-]c1cccc(Br)c1	49.0
CCc1cccc(NC[O])c1	CCc1cccc(NC[O-])c1	56.2
CCc1cccc(NC[S])c1	CCc1cccc(NC[S-])c1	56.7
CCc1cccc([N]C[N+](=O)[O-])c1	CCc1cccc([N-]C[N+](=O)[O-])c1	57.3